Bonds broken and formed (calculated, gas phase, 298.15 K, bond dissociation enthalpies in kcal/mol, from a machine-learned potential, ±0.5 kcal/mol)

CN(C)c1c[nH]c(S)n1 + chloromethane (CCl) → trimethylamine (CN(C)C) + Sc1nc(Cl)c[nH]1: ΔH 6.8 kcal/mol
  broken: N-C in CN(C)c1c[nH]c(S)n1 102.1, C-Cl in chloromethane (CCl) 83.6
  formed: N-C in trimethylamine (CN(C)C) 78.8, C-Cl in Sc1nc(Cl)c[nH]1 100.1